**Reaction enthalpies from bond strengths, calculated (gas phase, 298.15 K, bond dissociation enthalpies in kJ/mol, machine-learned potential, ±2 kJ/mol)**

CSC(=O)COC(F)(F)F + chloromethane, CCl → COC(F)(F)F + CSC(=O)CCl
Broken: O-C in CSC(=O)COC(F)(F)F 375, C-Cl in chloromethane, CCl 350
Formed: O-C in COC(F)(F)F 407, C-Cl in CSC(=O)CCl 313
ΔH = 725 - 720 = 5 kJ/mol

N#CC(O)C(=O)OCCN + ammonia, N → NCN + COC(=O)C(O)C#N
Broken: C-C in N#CC(O)C(=O)OCCN 355, N-H in ammonia, N 449
Formed: C-N in NCN 342, C-H in COC(=O)C(O)C#N 422
ΔH = 804 - 764 = 40 kJ/mol